Distorted molecules: computed positions (Å) and forces (meV/Å, ±9); atoms in the order of the SMILES, hydrogens last

C#C/C=C\C=C\OC(F)(F)F:

Energy above the relaxed shape: 7103 meV

16
positions, forces
C 4.004 -0.488 0.467 -12021 4775 -14990
C 3.256 -0.191 -0.565 5445 -2266 8273
C 2.340 0.134 -1.477 -7616 -1113 1340
C 0.822 -0.030 -1.344 3468 4421 -1863
C 0.162 -0.008 -0.039 5437 -865 -3282
C -1.077 0.186 -0.076 -5070 -1291 6640
O -1.746 -0.147 1.187 1391 514 -100
C -3.179 0.109 1.348 10914 -18151 -2259
F -3.400 -0.283 2.463 -2543 -2468 6931
F -3.665 -0.645 0.412 -2914 -2667 -1849
F -3.373 1.142 1.120 -5657 23483 -3908
H 4.554 -0.704 1.114 8222 -3190 9532
H 2.672 0.163 -2.408 1194 653 -4183
H 0.222 0.612 -2.245 1622 -2444 2259
H 0.785 -0.236 0.785 -80 -314 966
H -1.820 0.414 -0.698 -1791 923 -3508

C#C/C(C)=N\O:

Energy above the relaxed shape: 2792 meV

11
positions, forces
C -0.835 1.316 1.718 3993 -7328 -10379
C -0.463 0.613 0.668 -3448 6688 10010
C 0.110 -0.173 -0.256 2865 -2467 3467
C 1.242 -1.168 0.201 160 5918 -4821
N -0.337 -0.138 -1.385 5268 -6887 -5834
O -1.243 0.601 -1.688 -7568 6758 -946
H -1.140 1.867 2.441 -1871 3215 4163
H 0.964 -1.846 0.807 -2504 -4380 4731
H 1.481 -1.681 -0.687 997 -363 -1140
H 2.029 -0.569 0.626 497 -38 -72
H -1.642 0.620 -2.591 1613 -1115 823